# Heats of reaction, calculated (isolated molecules, 298.15 K, machine-learned potential, ±0.7 kcal/mol)

reaction: type | heat of reaction (kcal/mol) | Gibbs energy of reaction (kcal/mol)
CCCCC(C)C + fluoroform (FC(F)F) ⇌ CCCCC(C)C(F)(F)F + methane (C): reverse of the exchange of groups with methane | -10.1 | -8.3
CCCCC(CCl)C(F)(F)F + hydrogen chloride (Cl) ⇌ CCCCC(C)C(F)(F)F + chlorine (ClCl): reverse of the chlorination of a saturated carbon | 25.1 | 24.0
CC(CCCCCl)C(F)(F)F + hydrogen chloride (Cl) ⇌ CCCCC(C)C(F)(F)F + chlorine (ClCl): reverse of the chlorination of a saturated carbon | 28.7 | 27.8
CC(C)C(F)(F)F + butane (CCCC) ⇌ CCCCC(C)C(F)(F)F + methane (C): reverse of the exchange of groups with methane | -2.0 | -0.5
[SiH3]C=Cc1ccc(Cl)cc1Cl + hydrogen chloride (Cl) ⇌ [SiH3]C=Cc1ccc(Cl)cc1 + chlorine (ClCl): reverse of the chlorination of the aromatic ring | 27.9 | 27.3
[SiH3]C(Br)Cc1ccc(Cl)cc1 ⇌ [SiH3]C=Cc1ccc(Cl)cc1 + hydrogen bromide (Br): reverse of the addition of hydrogen bromide to the C=C bond | 12.5 | 1.3
[SiH3]C1CC=CCC1c1ccc(Cl)cc1 ⇌ [SiH3]C=Cc1ccc(Cl)cc1 + 1,3-butadiene (C=CC=C): reverse of the Diels-Alder reaction with 1,3-butadiene | 35.0 | 19.7
[SiH3]CCc1ccc(Cl)cc1 ⇌ [SiH3]C=Cc1ccc(Cl)cc1 + hydrogen ([H][H]): reverse of the hydrogenation of the C=C bond | 25.6 | 17.1
CC(=O)c1ccc(C)nn1 + fluoroform (FC(F)F) ⇌ CC(=O)c1ccc(C(F)(F)F)nn1 + methane (C): reverse of the exchange of groups with methane | 0.8 | 3.2
CN=C(C)c1ccc(C(F)(F)F)nn1 + water (O) ⇌ CC(=O)c1ccc(C(F)(F)F)nn1 + methylamine (CN): reverse of the imine formation with methylamine | 2.6 | 1.6
CC(O)(O)c1ccc(C(F)(F)F)nn1 ⇌ CC(=O)c1ccc(C(F)(F)F)nn1 + water (O): reverse of the hydration of the carbonyl group | 4.6 | -7.3
CC(=NO)c1ccc(C(F)(F)F)nn1 + water (O) ⇌ CC(=O)c1ccc(C(F)(F)F)nn1 + hydroxylamine (NO): reverse of the oxime formation | 12.0 | 10.5